Calculated electron affinities of radicals (gas phase, 298.15 K, ±1.9 kJ/mol):

radical,anion,electron affinity (kJ/mol)
C=CC(C[O])N=C=O,C=CC(C[O-])N=C=O,245
CSCOB([O])O,CSCOB([O-])O,299
[O]C(=O)CC=S,O=C([O-])CC=S,384
O=C(O)[CH]C=S,O=C(O)[CH-]C=S,287
COc1cscc1C[NH],COc1cscc1C[NH-],105
C=CC1[CH]C(=O)N(F)C1,C=CC1[CH-]C(=O)N(F)C1,220